Reaction enthalpies from bond strengths (computed, gas phase, 298.15 K, bond dissociation enthalpies in kcal/mol, from a machine-learned potential, ±0.5 kcal/mol)

CN(C)N1CC(S)CC1=O + C → CS + CN(C)N1CCCC1=O; broken S-C in CN(C)N1CC(S)CC1=O 72.1, C-H in C 104.7; formed S-C in CS 74.4, C-H in CN(C)N1CCCC1=O 98.0; ΔH 176.8 - 172.4 = 4.4 kcal/mol